Enthalpies of homolysis of C#Cc1ccccc1N (computed, isolated molecules, 298.15 K, machine-learned potential, ±2 kJ/mol)

bond: radicals formed; enthalpy of homolysis (kJ/mol)
C-C: [C]#C + Nc1[c]cccc1; 595.8
C-N: C#Cc1[c]cccc1 + [NH2] (amino radical); 449.8
C-H: [C]#Cc1ccccc1N + [H] (hydrogen atom); 519.5
C-H: C#Cc1[c]cccc1N + [H] (hydrogen atom); 475.5
C-H: C#Cc1c[c]ccc1N + [H] (hydrogen atom); 476.5
C-H: C#Cc1cc[c]cc1N + [H] (hydrogen atom); 471.0
C-H: C#Cc1ccc[c]c1N + [H] (hydrogen atom); 474.5
N-H: C#Cc1ccccc1[NH] + [H] (hydrogen atom); 383.1